## Computed reaction enthalpies from bond strengths (isolated molecules, 298.15 K, bond dissociation enthalpies in kcal/mol, from a machine-learned potential, ±0.6 kcal/mol)

C=Cc1cccc(CC)n1 + O (water) → C=Cc1cccc(C(C)O)n1 + [H][H] (hydrogen): ΔH 16.8 kcal/mol
  broken: C-H in C=Cc1cccc(CC)n1 87.8, O-H in O (water) 118.6
  formed: C-O in C=Cc1cccc(C(C)O)n1 85.5, H-H in [H][H] (hydrogen) 104.1

C=Cc1cccc(N)n1 + CCl (chloromethane) → C=CC (propene) + Nc1cccc(Cl)n1: ΔH 1.9 kcal/mol
  broken: C-C in C=Cc1cccc(N)n1 112.8, C-Cl in CCl (chloromethane) 83.6
  formed: C-C in C=CC (propene) 101.1, C-Cl in Nc1cccc(Cl)n1 93.4

CC(=O)Nc1cccc(C(=O)O)n1 + S (hydrogen sulfide) → O=C(O)c1cccc(S)n1 + CC(N)=O (acetamide): ΔH 5.1 kcal/mol
  broken: C-N in CC(=O)Nc1cccc(C(=O)O)n1 111.6, S-H in S (hydrogen sulfide) 90.9
  formed: C-S in O=C(O)c1cccc(S)n1 85.8, N-H in CC(N)=O (acetamide) 111.6

CC(=O)Nc1cccc(C(C)(C)C)n1 + N (ammonia) → CC(C)(C)c1cccc(N)n1 + CC(N)=O (acetamide): ΔH 1.6 kcal/mol
  broken: C-N in CC(=O)Nc1cccc(C(C)(C)C)n1 110.2, N-H in N (ammonia) 107.2
  formed: C-N in CC(C)(C)c1cccc(N)n1 104.2, N-H in CC(N)=O (acetamide) 111.6